Computed electron affinities of radicals (gas phase, 298.15 K, machine-learned potential, ±0.02 eV)

radical	anion	electron affinity (eV)
COC1(N[O])CCCNc2nccnc21	COC1(N[O-])CCCNc2nccnc21	0.830
CC(C)C1CCCC(C[NH])O1	CC(C)C1CCCC(C[NH-])O1	0.858
COC1([N]O)CCCNc2nccnc21	COC1([N-]O)CCCNc2nccnc21	1.217
N#C[CH][SiH3]	N#C[CH-][SiH3]	2.257
COC1(NO)CCC[N]c2nccnc21	COC1(NO)CCC[N-]c2nccnc21	2.505
CC(C)CC(=C=O)C([O])=O	CC(C)CC(=C=O)C(=O)[O-]	3.778